Vibrations, computed (gas phase, harmonic)

**FC(F)[C@]1(F)Cc2c(Cl)ncnc21, C7H4ClF3N2**

Vibrational wavenumbers, cm⁻¹: 50, 69, 97, 165, 189, 211, 268, 299, 312, 387, 425, 458, 512, 550, 590, 634, 668, 744, 762, 794, 884, 924, 980, 1032, 1090, 1107, 1137, 1142, 1186, 1195, 1229, 1243, 1274, 1319, 1381, 1404, 1424, 1457, 1471, 1607, 1636, 3094, 3116, 3158, 3209
Zero-point energy: 67.0 kcal/mol
Entropy at 298.15 K (vibrations below 60 cm^-1 counted as 60): 433.3 J/(mol K)
Rotational constants (GHz): 1.263, 0.456, 0.407

**FC(F)[C@]1(F)N[C@H](OC(F)(F)F)[C@@H](C(F)(F)F)O1, C6H4F9NO2**

Vibrational wavenumbers, cm⁻¹: 28, 41, 44, 54, 73, 96, 115, 143, 192, 228, 237, 255, 302, 311, 367, 394, 417, 440, 472, 505, 541, 542, 576, 584, 622, 643, 660, 694, 726, 768, 840, 859, 902, 931, 1029, 1038, 1078, 1116, 1150, 1155, 1161, 1184, 1198, 1205, 1226, 1264, 1280, 1320, 1332, 1353, 1361, 1379, 1402, 1429, 1451, 1502, 3122, 3132, 3134, 3638
Zero-point energy: 79.0 kcal/mol
Entropy at 298.15 K (vibrations below 60 cm^-1 counted as 60): 538.5 J/(mol K)
Rotational constants (GHz): 0.468, 0.375, 0.244

**FC(F)[C@]1(F)N[C@@H](OC(F)(F)F)[C@@H](C(F)(F)F)O1, C6H4F9NO2**

Vibrational wavenumbers, cm⁻¹: 32, 37, 46, 66, 81, 93, 106, 138, 178, 208, 240, 263, 298, 351, 388, 410, 426, 439, 503, 513, 538, 546, 592, 595, 618, 642, 676, 692, 725, 784, 810, 876, 913, 942, 990, 1051, 1075, 1106, 1146, 1156, 1162, 1186, 1191, 1208, 1223, 1267, 1317, 1325, 1340, 1344, 1373, 1386, 1424, 1436, 1454, 1481, 3082, 3129, 3135, 3615
Zero-point energy: 79.1 kcal/mol
Entropy at 298.15 K (vibrations below 60 cm^-1 counted as 60): 537.1 J/(mol K)
Rotational constants (GHz): 0.500, 0.349, 0.242